Acidities, computed (isolated molecules, 298.15 K, from a machine-learned potential, ±0.5 kcal/mol)

**CC(CS(C)(=O)=O)OS(C)(=O)=O**

| ion formed | atom | deprotonation enthalpy (kcal/mol) |
| --- | --- | --- |
| [CH2-]S(=O)(=O)OC(C)CS(C)(=O)=O | C | 351.7 |
| [CH2-]S(=O)(=O)CC(C)OS(C)(=O)=O | C | 354.8 |

**CC(CS(C)(=O)=O)S(C)(=O)=O**

| ion formed | atom | deprotonation enthalpy (kcal/mol) |
| --- | --- | --- |
| CC([CH-]S(C)(=O)=O)S(C)(=O)=O | C | 347.8 |
| C[C-](CS(C)(=O)=O)S(C)(=O)=O | C | 350.2 |
| [CH2-]S(=O)(=O)C(C)CS(C)(=O)=O | C | 354.0 |
| [CH2-]S(=O)(=O)CC(C)S(C)(=O)=O | C | 354.3 |

**CC(CS)C(C)(C)C**

| ion formed | atom | deprotonation enthalpy (kcal/mol) |
| --- | --- | --- |
| CC(C[S-])C(C)(C)C | S | 352.7 |

**CC(CS)C(F)(F)F**

| ion formed | atom | deprotonation enthalpy (kcal/mol) |
| --- | --- | --- |
| CC(C[S-])C(F)(F)F | S | 344.9 |

**CC(CS)N(C)C**

| ion formed | atom | deprotonation enthalpy (kcal/mol) |
| --- | --- | --- |
| CC(C[S-])N(C)C | S | 353.4 |

**CC(CS)OS(C)(=O)=O**

| ion formed | atom | deprotonation enthalpy (kcal/mol) |
| --- | --- | --- |
| CC(C[S-])OS(C)(=O)=O | S | 340.0 |
| [CH2-]S(=O)(=O)OC(C)CS | C | 358.5 |